Computed conformers (gas phase, atoms numbered as in the SMILES, hydrogens last, ±0.1 kcal/mol)

CC(=O)CC(=O)O/N=C\[SiH3]:

conformer  shape                                                                     relative energy (kcal/mol)
1          C1-C2-C4-C5 162°; C2-C4-C5-O6 114°; C4-C5-O7-N8 0°; C5-O7-N8-C9 172°      0.00
2          C1-C2-C4-C5 -28°; C2-C4-C5-O6 112°; C4-C5-O7-N8 4°; C5-O7-N8-C9 -178°     0.58
3          C1-C2-C4-C5 71°; C2-C4-C5-O6 1°; C4-C5-O7-N8 -1°; C5-O7-N8-C9 179°        0.81
4          C1-C2-C4-C5 -57°; C2-C4-C5-O6 116°; C4-C5-O7-N8 -180°; C5-O7-N8-C9 -180°  1.05

CC(=O)CC(=O)O/N=C/c1ccc(Cl)cc1:

conformer  shape                                                                                         relative energy (kcal/mol)
1          C1-C2-C4-C5 36°; C2-C4-C5-O6 -117°; C4-C5-O7-N8 -6°; C5-O7-N8-C9 178°; N8-C9-C10-C11 -3°      0.00
2          C1-C2-C4-C5 161°; C2-C4-C5-O6 114°; C4-C5-O7-N8 -2°; C5-O7-N8-C9 170°; N8-C9-C10-C11 171°     1.04
3          C1-C2-C4-C5 74°; C2-C4-C5-O6 -71°; C4-C5-O7-N8 -179°; C5-O7-N8-C9 175°; N8-C9-C10-C11 179°    1.11
4          C1-C2-C4-C5 41°; C2-C4-C5-O6 -93°; C4-C5-O7-N8 -176°; C5-O7-N8-C9 -176°; N8-C9-C10-C11 2°     1.26
5          C1-C2-C4-C5 -74°; C2-C4-C5-O6 17°; C4-C5-O7-N8 -177°; C5-O7-N8-C9 -176°; N8-C9-C10-C11 -180°  1.32

CC(=O)CC(=O)O/N=C\c1ccc(Cl)cc1:

conformer  shape                                                                                      relative energy (kcal/mol)
1          C1-C2-C4-C5 156°; C2-C4-C5-O6 115°; C4-C5-O7-N8 -1°; C5-O7-N8-C9 175°; N8-C9-C10-C11 -3°   0.00
2          C1-C2-C4-C5 69°; C2-C4-C5-O6 -141°; C4-C5-O7-N8 176°; C5-O7-N8-C9 165°; N8-C9-C10-C11 20°  0.82
3          C1-C2-C4-C5 -73°; C2-C4-C5-O6 1°; C4-C5-O7-N8 -2°; C5-O7-N8-C9 178°; N8-C9-C10-C11 179°    0.83

CC(=O)CC(=O)O/N=C\c1ccc(F)cc1:

conformer  shape                                                                                        relative energy (kcal/mol)
1          C1-C2-C4-C5 157°; C2-C4-C5-O6 115°; C4-C5-O7-N8 0°; C5-O7-N8-C9 176°; N8-C9-C10-C11 -180°    0.00
2          C1-C2-C4-C5 154°; C2-C4-C5-O6 117°; C4-C5-O7-N8 -1°; C5-O7-N8-C9 175°; N8-C9-C10-C11 -2°     0.00
3          C1-C2-C4-C5 29°; C2-C4-C5-O6 -112°; C4-C5-O7-N8 -4°; C5-O7-N8-C9 -179°; N8-C9-C10-C11 -1°    0.43
4          C1-C2-C4-C5 80°; C2-C4-C5-O6 -104°; C4-C5-O7-N8 -180°; C5-O7-N8-C9 172°; N8-C9-C10-C11 168°  0.57
5          C1-C2-C4-C5 69°; C2-C4-C5-O6 -141°; C4-C5-O7-N8 175°; C5-O7-N8-C9 164°; N8-C9-C10-C11 20°    0.88

CC(=O)C/C=N/OC(=O)CB(O)O:

conformer  shape                                                                                                                          relative energy (kcal/mol)
1          C1-C2-C4-C5 -173°; C2-C4-C5-N6 128°; C5-N6-O7-C8 179°; N6-O7-C8-O9 180°; O7-C8-C10-B11 180°; hydrogen bond O12-H···O9 1.88 Å   0.00
2          C1-C2-C4-C5 -86°; C2-C4-C5-N6 111°; C5-N6-O7-C8 -180°; N6-O7-C8-O9 179°; O7-C8-C10-B11 -178°; hydrogen bond O12-H···O9 1.89 Å  0.69
3          C1-C2-C4-C5 -63°; C2-C4-C5-N6 105°; C5-N6-O7-C8 -172°; N6-O7-C8-O9 -173°; O7-C8-C10-B11 -79°; hydrogen bond O12-H···N6 1.93 Å  2.46

CC(=O)C/C=N\OC(=O)CB(O)O:

conformer  shape                                                                                                                           relative energy (kcal/mol)
1          C1-C2-C4-C5 174°; C2-C4-C5-N6 -179°; C5-N6-O7-C8 -180°; N6-O7-C8-O9 179°; O7-C8-C10-B11 -179°; hydrogen bond O13-H···O9 1.89 Å  0.00
2          C1-C2-C4-C5 40°; C2-C4-C5-N6 59°; C5-N6-O7-C8 177°; N6-O7-C8-O9 -1°; O7-C8-C10-B11 142°; hydrogen bond O12-H···O9 1.97 Å        1.40
3          C1-C2-C4-C5 174°; C2-C4-C5-N6 -180°; C5-N6-O7-C8 -180°; N6-O7-C8-O9 178°; O7-C8-C10-B11 -178°; hydrogen bond O13-H···O9 1.90 Å  3.02